# Calculated geometry (gas phase, Å, at the energy minimum)

36
C12H18N2O3S
C -0.7254 -2.4880 2.4099
C 1.4821 0.1308 -0.8194
C 1.0046 -1.2806 -0.4634
H -1.7642 5.7163 -2.0940
H -0.9134 4.7628 -3.4020
H 2.2942 -5.5542 2.3847
H -2.1505 -0.1373 0.2363
H 1.3644 -1.9943 -1.2040
C 0.4680 -3.0471 1.6426
H 0.6707 0.8510 -2.7519
H 2.4475 0.1333 -1.3180
H -0.3446 -1.8100 3.1735
H -0.9555 -2.1130 -0.9224
H -2.2647 -2.5412 0.9147
H -0.8974 4.0673 -0.3828
C 0.3662 0.6695 -1.7214
O 1.7623 -5.0275 1.7749
H -2.5315 -1.3901 2.1993
C 0.3941 5.3368 -1.7153
O 1.4670 -3.8695 3.6725
C -0.5194 -1.1653 -0.6015
S 1.6432 -1.7355 1.1600
H -1.2145 -3.3115 2.9367
O -0.6610 -0.2912 -1.7242
C -0.9239 5.1035 -2.3787
H 1.5533 0.7461 0.0785
C -0.4210 4.1249 -1.3518
H 0.4683 6.1114 -0.9687
N 0.0603 2.8917 -1.8879
H 1.2844 5.1551 -2.2966
N -0.1547 1.9198 -1.1459
H -0.6850 0.0665 1.1764
C 1.2705 -3.9999 2.4935
C -1.2778 -0.6640 0.6230
H 0.1678 -3.5747 0.7372
C -1.7640 -1.7917 1.5361

Structure: O=C(O)[C@H]1CCC[C@H]2O[C@@H](/N=N/C3CC3)C[C@H]2S1

39
C14H22O3
H 1.7823 -5.1625 0.1842
C 0.7098 -0.2575 -1.2443
C -2.9664 2.6483 0.0935
H -3.2134 3.2484 -2.0008
C -2.4183 1.1980 -1.8885
C -1.3590 1.1656 -0.8023
H 0.8687 -2.0233 0.9630
C 2.1688 -0.0498 1.9711
O 3.4877 -3.6850 0.3316
C -0.5060 -0.0065 -0.3610
C 1.1061 0.9542 1.5276
C 2.3239 -3.3801 0.3146
H 1.4633 0.5129 -1.0738
C 2.7617 -0.9700 0.9073
H -1.1314 -0.9068 -0.3721
C -3.3481 2.3562 -1.3924
H -0.4704 -0.4767 1.7895
H -3.8380 2.8111 0.7233
H -4.3947 2.0704 -1.4784
O 1.3406 -4.3055 0.2339
C 1.7611 -1.9802 0.3340
H 3.1881 -0.3742 0.0968
H -2.8699 0.5650 0.5711
H 1.4862 1.5893 0.7235
C 1.3196 -1.6455 -1.0990
H -2.3195 3.5226 0.1679
H 3.5957 -1.5173 1.3449
H 0.3956 -0.1423 -2.2847
H 0.9083 1.6200 2.3687
H -2.9645 0.2533 -1.9153
H 2.1894 -1.7298 -1.7556
H -0.7077 2.0420 -0.9179
O -1.2250 1.4168 1.4761
H 0.5930 -2.3909 -1.4279
H 1.7520 -0.6654 2.7743
C -0.2556 0.3853 1.1493
C -2.1733 1.4087 0.4358
H 2.9879 0.5161 2.4187
H -2.0285 1.3852 -2.8869

Structure: O=C(O)[C@H]1CCC[C@H]2O[C@H]3CCC[C@@H]3[C@H]2CC1